## Electron affinities of radicals (computed, gas phase, 298.15 K, from a machine-learned potential, ±2 kJ/mol)

radical: anion | electron affinity (kJ/mol)
- N#C[CH]OC(=O)NCS: N#C[CH-]OC(=O)NCS | 170
- [CH2]C(=O)c1cccc(C(=O)OC[N+](=O)[O-])c1: [CH2-]C(=O)c1cccc(C(=O)OC[N+](=O)[O-])c1 | 237
- [CH2]C(=O)c1ccc([N+](=O)[O-])cc1: [CH2-]C(=O)c1ccc([N+](=O)[O-])cc1 | 251
- N#CCOC(=O)NC[S]: N#CCOC(=O)NC[S-] | 270
- N#CCOC(=O)[N]CS: N#CCOC(=O)[N-]CS | 343
- O=S(=O)([N]c1ccc(C(F)(F)F)cn1)c1ccc(C(F)F)cc1: O=S(=O)([N-]c1ccc(C(F)(F)F)cn1)c1ccc(C(F)F)cc1 | 391